Calculated enthalpies of isomers of C14H19N3O3 (isolated molecules, 298.15 K, ±0.3 kcal/mol):

| isomer | relative enthalpy (kcal/mol) |
| --- | --- |
| O=C(Oc1cccnn1)[C@]12CCCCN[C@H]1OCCC2 | 0.0 |
| O=C(Oc1cccnn1)[C@]12CCCCN[C@@H]1OCCC2 | 0.6 |